Calculated conformers (isolated molecules, atoms numbered as in the SMILES, hydrogens last, from a machine-learned potential, ±0.004 eV)

O=C(O)C[C@@H](O)[C@@H](O)S:

conformer: shape, ΔE (eV)
- 1: O1-C2-O3-H10 0°; O1-C2-C4-C5 -3°; C2-C4-C5-O6 174°; C4-C5-O6-H14 177°; C4-C5-C7-O8 -179°, 0.000
- 2: O1-C2-O3-H10 -1°; O1-C2-C4-C5 -29°; C2-C4-C5-O6 -60°; C4-C5-O6-H14 102°; C4-C5-C7-O8 -83°; hydrogen bond O6-H···O8 2.10 Å; hydrogen bond O8-H···O1 1.82 Å, 0.012
- 3: O1-C2-O3-H10 -1°; O1-C2-C4-C5 37°; C2-C4-C5-O6 -46°; C4-C5-O6-H14 31°; C4-C5-C7-O8 178°; hydrogen bond O6-H···O1 1.87 Å; hydrogen bond O8-H···O6 2.19 Å, 0.040
- 4: O1-C2-O3-H10 0°; O1-C2-C4-C5 31°; C2-C4-C5-O6 70°; C4-C5-O6-H14 -180°; C4-C5-C7-O8 58°, 0.066
- 5: O1-C2-O3-H10 -2°; O1-C2-C4-C5 133°; C2-C4-C5-O6 168°; C4-C5-O6-H14 173°; C4-C5-C7-O8 60°, 0.112

17
O=C(O)C[C@@H](O)[C@@H](O)S conformer 1, 0.000 eV
O 0.8461 -2.2334 0.0341
C -0.2892 -1.9734 -0.2740
O -1.2644 -2.9005 -0.2946
C -0.8071 -0.6270 -0.6845
C 0.2359 0.4656 -0.6246
O -0.3671 1.6201 -1.1774
C 0.7677 0.7712 0.7734
O 1.6866 1.8314 0.5745
S -0.5147 1.1912 1.9809
H -0.8548 -3.7332 -0.0276
H -1.1763 -0.7041 -1.7075
H -1.6633 -0.3760 -0.0593
H 1.1087 0.1718 -1.2159
H 0.2802 2.3276 -1.0949
H 1.2635 -0.1115 1.1776
H 1.8919 2.2107 1.4318
H -1.1435 2.0695 1.1879

17
O=C(O)C[C@@H](O)[C@@H](O)S conformer 2, 0.012 eV
O -0.1656 1.9648 -0.1263
C 0.6967 1.4843 0.5729
O 1.5205 2.2529 1.2970
C 1.0234 0.0270 0.7277
C -0.1354 -0.9520 0.5327
O -1.1539 -0.6982 1.4757
C -0.7683 -1.0380 -0.8669
O -1.7220 -0.0403 -1.0877
S 0.5594 -1.0849 -2.1164
H 1.2765 3.1697 1.1141
H 1.8375 -0.1898 0.0312
H 1.4231 -0.1187 1.7292
H 0.2709 -1.9413 0.7500
H -1.8445 -0.2152 1.0056
H -1.3096 -1.9790 -0.9214
H -1.2695 0.8148 -0.9957
H -0.2392 -1.4560 -3.1217

17
O=C(O)C[C@@H](O)[C@@H](O)S conformer 3, 0.040 eV
O -0.1637 1.4682 1.6435
C 0.8454 1.0726 1.1030
O 1.9255 1.8442 0.9533
C 1.0688 -0.3328 0.6185
C -0.1606 -1.0100 0.0182
O -1.3310 -0.8404 0.7916
C -0.4455 -0.6266 -1.4379
O -1.5638 -1.3360 -1.8796
S -0.5731 1.1726 -1.7230
H 1.7032 2.7084 1.3243
H 1.3841 -0.8999 1.4970
H 1.8932 -0.3421 -0.0914
H 0.0318 -2.0847 -0.0059
H -1.2660 0.0196 1.2327
H 0.3972 -0.9251 -2.0621
H -2.2146 -1.2734 -1.1702
H -1.5309 1.3853 -0.8120

17
O=C(O)C[C@@H](O)[C@@H](O)S conformer 4, 0.066 eV
O -2.4090 1.2508 0.1521
C -1.3348 1.7215 0.4156
O -1.1590 3.0312 0.6811
C -0.0493 0.9502 0.5411
C -0.0437 -0.2513 -0.3787
O 0.0557 0.2524 -1.6925
C 1.1312 -1.1737 -0.0729
O 1.0244 -1.5689 1.2701
S 1.1769 -2.5919 -1.2135
H -2.0320 3.4379 0.6111
H 0.0360 0.6248 1.5779
H 0.7936 1.6014 0.3166
H -0.9721 -0.8131 -0.2360
H 0.0540 -0.4968 -2.2959
H 2.0661 -0.6414 -0.2742
H 1.6759 -2.2549 1.4342
H -0.0137 -3.0780 -0.8362

O=C(O)C[C@@H](O)[C@H](O)S:

- 1: O1-C2-O3-H10 -1°; O1-C2-C4-C5 -16°; C2-C4-C5-O6 59°; C4-C5-O6-H14 -57°; C4-C5-C7-O8 -63°; hydrogen bond O6-H···O1 2.01 Å, 0.000
- 2: O1-C2-O3-H10 -1°; O1-C2-C4-C5 -10°; C2-C4-C5-O6 60°; C4-C5-O6-H14 -64°; C4-C5-C7-O8 -172°; hydrogen bond O6-H···O1 2.05 Å; hydrogen bond O8-H···O6 2.08 Å, 0.057
- 3: O1-C2-O3-H10 0°; O1-C2-C4-C5 -21°; C2-C4-C5-O6 150°; C4-C5-O6-H14 174°; C4-C5-C7-O8 -177°, 0.065
- 4: O1-C2-O3-H10 0°; O1-C2-C4-C5 34°; C2-C4-C5-O6 71°; C4-C5-O6-H14 177°; C4-C5-C7-O8 -172°, 0.074
- 5: O1-C2-O3-H10 0°; O1-C2-C4-C5 39°; C2-C4-C5-O6 69°; C4-C5-O6-H14 72°; C4-C5-C7-O8 59°, 0.118

17
O=C(O)C[C@@H](O)[C@H](O)S conformer 1, 0.000 eV
O 1.6707 -1.7975 1.0811
C 1.7313 -1.3182 -0.0269
O 2.6886 -1.6575 -0.9023
C 0.7910 -0.2892 -0.5829
C -0.4824 -0.1717 0.2438
O -0.2040 0.1835 1.5824
C -1.3626 0.9437 -0.3089
O -0.7257 2.1861 -0.2050
S -2.9632 0.8866 0.5671
H 3.2618 -2.2927 -0.4535
H 1.3098 0.6708 -0.5959
H 0.5659 -0.5473 -1.6178
H -1.0352 -1.1154 0.2020
H 0.3918 -0.4919 1.9272
H -1.5482 0.7769 -1.3673
H -0.5162 2.3037 0.7287
H -3.5734 1.7300 -0.2717

17
O=C(O)C[C@@H](O)[C@H](O)S conformer 2, 0.057 eV
O 2.0370 -1.3899 1.0058
C 1.2656 -0.6713 1.5965
O 1.3716 -0.4308 2.9109
C 0.0944 0.0394 0.9815
C 0.1246 -0.0499 -0.5348
O 0.0809 -1.4000 -0.9673
C -1.0887 0.6020 -1.1883
O -1.1037 0.3307 -2.5653
S -1.0122 2.3877 -0.9219
H 2.1299 -0.9401 3.2254
H 0.0937 1.0739 1.3223
H -0.8156 -0.4261 1.3661
H 1.0283 0.4354 -0.9194
H 0.8860 -1.8160 -0.6390
H -1.9956 0.2208 -0.7105
H -0.8278 -0.5902 -2.6525
H -2.2686 2.6244 -1.3094

17
O=C(O)C[C@@H](O)[C@H](O)S conformer 3, 0.065 eV
O -1.4184 -0.3509 -1.9040
C -0.4166 -0.9682 -1.6495
O 0.3097 -1.5919 -2.5952
C 0.1590 -1.1978 -0.2803
C -0.3161 -0.2001 0.7569
O -0.3164 -0.8764 2.0025
C 0.5794 1.0249 0.8697
O 0.0261 1.7941 1.9173
S 0.7654 1.9530 -0.6721
H -0.1405 -1.4290 -3.4337
H -0.1739 -2.1877 0.0377
H 1.2452 -1.2357 -0.3470
H -1.3242 0.1392 0.5028
H -0.5238 -0.2203 2.6741
H 1.5947 0.7000 1.1180
H 0.4926 2.6316 1.9593
H -0.5421 2.0153 -0.9564

17
O=C(O)C[C@@H](O)[C@H](O)S conformer 4, 0.074 eV
O 2.4399 1.1461 -0.2499
C 1.9763 0.6438 0.7387
O 2.7005 0.4227 1.8529
C 0.5381 0.2383 0.9167
C -0.0505 -0.2462 -0.3878
O 0.5484 -1.4998 -0.6501
C -1.5643 -0.4122 -0.3359
O -1.9105 -1.0387 -1.5521
S -2.4562 1.1451 -0.0855
H 3.5908 0.7448 1.6626
H 0.4651 -0.5396 1.6742
H 0.0002 1.1173 1.2738
H 0.1866 0.4666 -1.1845
H 0.1453 -1.8457 -1.4512
H -1.8393 -1.0350 0.5207
H -2.8674 -1.0809 -1.6115
H -1.9030 1.7732 -1.1314

C/C=C/C(=O)N=[N+]=[N-]:

- 1: C2-C3-C4-O5 1°; C3-C4-N6-N7 180°, 0.000
- 2: C2-C3-C4-O5 180°; C3-C4-N6-N7 180°, 0.004

13
C/C=C/C(=O)N=[N+]=[N-] conformer 1, 0.000 eV
C 2.4651 -0.4297 0.1220
C 0.9894 -0.6278 0.1058
C 0.0948 0.3547 -0.0263
C -1.3452 0.0505 -0.0375
O -1.8418 -1.0445 0.0799
N -2.1128 1.2430 -0.2119
N -3.3395 1.0024 -0.2286
N -4.4550 0.8764 -0.2558
H 2.7291 0.6213 0.0294
H 2.9302 -0.9803 -0.6963
H 2.8916 -0.8182 1.0470
H 0.6101 -1.6389 0.2050
H 0.3840 1.3910 -0.1328

13
C/C=C/C(=O)N=[N+]=[N-] conformer 2, 0.004 eV
C -2.1284 1.1141 0.0641
C -0.7759 0.5117 0.2350
C -0.1741 -0.2468 -0.6857
C 1.1574 -0.8421 -0.5172
O 1.6975 -1.5290 -1.3522
N 1.7607 -0.5298 0.7411
N 2.8880 -1.0527 0.8513
N 3.9088 -1.4849 1.0339
H -2.0739 2.1999 0.1458
H -2.5611 0.8574 -0.9000
H -2.7995 0.7705 0.8517
H -0.2555 0.7056 1.1651
H -0.6440 -0.4741 -1.6330

N#Cc1cc2ncncc2cc1Oc1cnnc(OCC=O)n1:

- 1: C11-C12-O13-C14 -112°; C12-O13-C14-C15 -179°; N17-C18-O19-C20 -179°; C18-O19-C20-C21 -66°; O19-C20-C21-O22 163°, 0.000
- 2: C11-C12-O13-C14 -112°; C12-O13-C14-C15 -175°; N17-C18-O19-C20 -3°; C18-O19-C20-C21 70°; O19-C20-C21-O22 -179°, 0.008
- 3: C11-C12-O13-C14 106°; C12-O13-C14-C15 176°; N17-C18-O19-C20 -7°; C18-O19-C20-C21 -72°; O19-C20-C21-O22 -1°, 0.032
- 4: C11-C12-O13-C14 56°; C12-O13-C14-C15 -168°; N17-C18-O19-C20 -179°; C18-O19-C20-C21 -71°; O19-C20-C21-O22 3°, 0.051

C=C(C)CCC[SiH3]:

- 1: C1-C2-C4-C5 117°; C2-C4-C5-C6 -60°; C4-C5-C6-Si7 -180°, 0.000
- 2: C1-C2-C4-C5 118°; C2-C4-C5-C6 -58°; C4-C5-C6-Si7 -66°, 0.013
- 3: C1-C2-C4-C5 0°; C2-C4-C5-C6 180°; C4-C5-C6-Si7 180°, 0.013
- 4: C1-C2-C4-C5 112°; C2-C4-C5-C6 -179°; C4-C5-C6-Si7 179°, 0.016
- 5: C1-C2-C4-C5 12°; C2-C4-C5-C6 71°; C4-C5-C6-Si7 -176°, 0.038

COC(=O)CC#CCC(N)=O:

- 1: C1-O2-C3-O4 0°; O2-C3-C5-C6 -179°; C7-C8-C9-N10 1°; C8-C9-N10-H19 -179°; hydrogen bond N10-H···O4 2.19 Å, 0.000
- 2: C1-O2-C3-O4 0°; O2-C3-C5-C6 9°; C7-C8-C9-N10 2°; C8-C9-N10-H19 -2°, 0.091